Electron affinities of radicals, computed (gas phase, 298.15 K, from a machine-learned potential, ±0.02 eV)

radical,anion,electron affinity (eV)
[NH]C(=S)CC(F)(F)F,[NH-]C(=S)CC(F)(F)F,3.119